Conformers (computed, isolated molecules, atoms numbered as in the SMILES, hydrogens last, from a machine-learned potential, ±0.4 kJ/mol)

C[C@@]1(C(N)=O)CC[C@H]2CCCC[C@@H]21:

| conformer | shape | ΔE (kJ/mol) |
| --- | --- | --- |
| 1 | C1-C2-C3-N4 -19°; C2-C3-N4-H17 9°; C7 on C8 equatorial; C2 on C13 equatorial | 0.00 |
| 2 | C1-C2-C3-N4 162°; C2-C3-N4-H17 -177°; C7 on C8 equatorial; C2 on C13 equatorial | 6.41 |
| 3 | C1-C2-C3-N4 -20°; C2-C3-N4-H17 10° | 27.88 |

C[C@@]1(C(N)=O)CC[C@H]2CCCC[C@H]21:

| conformer | shape | ΔE (kJ/mol) |
| --- | --- | --- |
| 1 | C1-C2-C3-N4 -64°; C2-C3-N4-H17 10°; C7 on C8 axial; C2 on C13 equatorial | 0.00 |
| 2 | C1-C2-C3-N4 117°; C2-C3-N4-H17 176°; C7 on C8 axial; C2 on C13 equatorial | 2.58 |
| 3 | C1-C2-C3-N4 79°; C2-C3-N4-H17 -11°; C7 on C8 axial; C2 on C13 equatorial | 3.27 |
| 4 | C1-C2-C3-N4 71°; C2-C3-N4-H17 15° | 15.31 |
| 5 | C1-C2-C3-N4 -60°; C2-C3-N4-H17 -13° | 19.02 |

COC(=O)[C@@H](NC(C)=O)NC(=O)c1ccccc1:

| conformer | shape | ΔE (kJ/mol) |
| --- | --- | --- |
| 1 | C1-O2-C3-O4 7°; O2-C3-C5-N6 49°; C3-C5-N6-C7 48°; C5-N6-C7-C8 169°; C3-C5-N10-C11 168° | 0.00 |
| 2 | C1-O2-C3-O4 -9°; O2-C3-C5-N6 -176°; C3-C5-N6-C7 -173°; C5-N6-C7-C8 179°; C3-C5-N10-C11 -47° | 0.41 |
| 3 | C1-O2-C3-O4 -3°; O2-C3-C5-N6 -142°; C3-C5-N6-C7 59°; C5-N6-C7-C8 -177°; C3-C5-N10-C11 148° | 9.26 |
| 4 | C1-O2-C3-O4 0°; O2-C3-C5-N6 91°; C3-C5-N6-C7 -156°; C5-N6-C7-C8 13°; C3-C5-N10-C11 78° | 28.20 |
| 5 | C1-O2-C3-O4 0°; O2-C3-C5-N6 -141°; C3-C5-N6-C7 63°; C5-N6-C7-C8 -18°; C3-C5-N10-C11 156° | 35.15 |

CC(=O)C[C@@H](F)C[S@@](C)=O:

| conformer | shape | ΔE (kJ/mol) |
| --- | --- | --- |
| 1 | C1-C2-C4-C5 161°; C2-C4-C5-F6 157°; C4-C5-C7-S8 58°; C5-C7-S8-C9 179° | 0.00 |
| 2 | C1-C2-C4-C5 -161°; C2-C4-C5-F6 72°; C4-C5-C7-S8 75°; C5-C7-S8-C9 -179° | 5.08 |
| 3 | C1-C2-C4-C5 100°; C2-C4-C5-F6 -60°; C4-C5-C7-S8 172°; C5-C7-S8-C9 -172° | 5.79 |
| 4 | C1-C2-C4-C5 -86°; C2-C4-C5-F6 171°; C4-C5-C7-S8 168°; C5-C7-S8-C9 -170° | 8.54 |

CC(=O)C[C@@H](F)C[S@](C)=O:

| conformer | shape | ΔE (kJ/mol) |
| --- | --- | --- |
| 1 | C1-C2-C4-C5 158°; C2-C4-C5-F6 180°; C4-C5-C7-S8 -50°; C5-C7-S8-C9 -176° | 0.00 |
| 2 | C1-C2-C4-C5 158°; C2-C4-C5-F6 148°; C4-C5-C7-S8 60°; C5-C7-S8-C9 61° | 2.67 |
| 3 | C1-C2-C4-C5 103°; C2-C4-C5-F6 -58°; C4-C5-C7-S8 68°; C5-C7-S8-C9 174° | 9.64 |
| 4 | C1-C2-C4-C5 99°; C2-C4-C5-F6 -63°; C4-C5-C7-S8 156°; C5-C7-S8-C9 69° | 10.54 |

N#C[C@@H]1[C@@H](CNC(=O)O)N(Cc2ccon2)N[C@@H]1Cl:

| conformer | shape | ΔE (kJ/mol) |
| --- | --- | --- |
| 1 | C3-C4-C5-N6 -63°; C4-C5-N6-C7 91°; C5-N6-C7-O8 1°; N6-C7-O9-H25 176°; C4-N10-C11-C12 70° | 0.00 |
| 2 | C3-C4-C5-N6 64°; C4-C5-N6-C7 -98°; C5-N6-C7-O8 -1°; N6-C7-O9-H25 179°; C4-N10-C11-C12 169° | 3.79 |
| 3 | C3-C4-C5-N6 -63°; C4-C5-N6-C7 89°; C5-N6-C7-O8 2°; N6-C7-O9-H25 176°; C4-N10-C11-C12 171° | 7.32 |
| 4 | C3-C4-C5-N6 -177°; C4-C5-N6-C7 -103°; C5-N6-C7-O8 1°; N6-C7-O9-H25 180°; C4-N10-C11-C12 164° | 10.96 |
| 5 | C3-C4-C5-N6 175°; C4-C5-N6-C7 77°; C5-N6-C7-O8 8°; N6-C7-O9-H25 -179°; C4-N10-C11-C12 173° | 15.76 |